Tautomers, calculated (isolated molecules, 298.15 K, ±0.4 kcal/mol)

tautomer A: tautomer B; ΔH (A to B) (kcal/mol); ΔG (A to B) (kcal/mol); B at equilibrium (%)
CC(=O)CC(O)(O)C[SiH3]: CC(O)=CC(O)(O)C[SiH3]; 10.1; 10.3; <1
CC(=O)CC(O)(O)C[SiH3]: C=C(O)CC(O)(O)C[SiH3]; 11.7; 12.1; <1